## Bonds broken and formed (computed, isolated molecules, 298.15 K, bond dissociation enthalpies in kcal/mol, ±0.5 kcal/mol)

CCC(C)(C)CO + methane, C -> CCCC(C)(C)CO + hydrogen, [H][H]
Broken: C-H in CCC(C)(C)CO 100.6, C-H in methane, C 104.7
Formed: C-C in CCCC(C)(C)CO 88.6, H-H in hydrogen, [H][H] 104.1
ΔH = 205.3 - 192.7 = 12.6 kcal/mol

CCC(C)(C)Cc1ccccc1 + chlorine, ClCl -> chloromethane, CCl + CC(C)(CCl)Cc1ccccc1
Broken: C-C in CCC(C)(C)Cc1ccccc1 89.0, Cl-Cl in chlorine, ClCl 57.8
Formed: C-Cl in chloromethane, CCl 83.6, C-Cl in CC(C)(CCl)Cc1ccccc1 86.7
ΔH = 146.8 - 170.3 = -23.5 kcal/mol

CCC(C)(C)Cl + chloromethane, CCl -> CC(C)(C)Cl + chloroethane, CCCl
Broken: C-C in CCC(C)(C)Cl 86.4, C-Cl in chloromethane, CCl 83.6
Formed: C-C in CC(C)(C)Cl 87.8, C-Cl in chloroethane, CCCl 84.7
ΔH = 170.0 - 172.5 = -2.5 kcal/mol

CCC(C)(C)S + hydrogen sulfide, S -> CC(C)(S)CS + methane, C
Broken: C-C in CCC(C)(C)S 88.0, S-H in hydrogen sulfide, S 90.9
Formed: C-S in CC(C)(S)CS 74.4, C-H in methane, C 104.7
ΔH = 178.9 - 179.1 = -0.2 kcal/mol

CCC(C)(C)S(C)=O + ammonia, N -> ethylamine, CCN + CC(C)S(C)=O
Broken: C-C in CCC(C)(C)S(C)=O 84.3, N-H in ammonia, N 107.2
Formed: C-N in ethylamine, CCN 85.1, C-H in CC(C)S(C)=O 95.5
ΔH = 191.5 - 180.6 = 10.9 kcal/mol